Reaction energies, computed (isolated molecules, 298.15 K, machine-learned potential, ±3 kJ/mol):

reaction	heat of reaction (kJ/mol)
O=C1CCC(F)CC1O + O → OC1CC(F)CCC1(O)O	-37.2
O=C1CCC(F)CC1O + NO → ON=C1CCC(F)CC1O + O	-36.1